# Tautomers (calculated, isolated molecules, 298.15 K, from a machine-learned potential, ±2 kJ/mol)

tautomer A	tautomer B	ΔH (A to B) (kJ/mol)	ΔG (A to B) (kJ/mol)	B at equilibrium (%)
CC(C)N1CC(C(=O)O)CC1=O	CC(C)N1CC(=C(O)O)C=C1O	210	208	<1
CC(C)N1CC(C(=O)O)CC1=O	CC(C)N1CC(C(=O)O)C=C1O	114	115	<1
CC(C)N1CC(C(=O)O)CC1=O	CC(C)N1CC(=C(O)O)CC1=O	100	98	<1
CC(C)N1CC(C(C)(C)C)CC1=O	CC(C)N1CC(C(C)(C)C)C=C1O	117	118	<1
CC(C)N1CC(C2CC2)CC1=O	CC(C)N1CC(C2CC2)C=C1O	119	119	<1
CC(C)N1CC(CN)CC1=O	CC(C)N1CC(CN)C=C1O	120	120	<1
CC(C)N1CC(CO)CC1=O	CC(C)N1CC(CO)C=C1O	112	114	<1
CC(C)N1CC(Cc2ccccc2)CC1=O	CC(C)N1CC(Cc2ccccc2)C=C1O	119	120	<1